**Isomers (calculated, isolated molecules, 298.15 K)**

C9H14Si (±0.8 kJ/mol)

isomer                           ΔH relative to the lowest isomer listed (kJ/mol)
C=CC[C@H]1C=C[C@H]([SiH3])C=C1   1
C=CC[C@H]1C=C[C@@H]([SiH3])C=C1  0

C7H13FO (±0.8 kJ/mol)

isomer                  ΔH relative to the lowest isomer listed (kJ/mol)
CO[C@H]1CC[C@@H](F)CC1  2
CO[C@H]1CC[C@H](F)CC1   0

C9H12F2O (±0.9 kJ/mol)

isomer                   ΔH relative to the lowest isomer listed (kJ/mol)
C=C(C)C(=C)CO/C=C\C(F)F  6
C=C(C)C(=C)CO/C=C/C(F)F  0

C9H19NO (±0.9 kJ/mol)

isomer                      ΔH relative to the lowest isomer listed (kJ/mol)
CO[C@H]1CC[C@H](N(C)C)CC1   0
CO[C@H]1CC[C@@H](N(C)C)CC1  0

C13H23BrN4 (±1.2 kJ/mol)

isomer                                             ΔH relative to the lowest isomer listed (kJ/mol)
C[C@@H]1CC[C@@H](CN)C[C@@H](NCc2ncc[nH]2)[C@H]1Br  3
C[C@@H]1CC[C@H](CN)C[C@@H](NCc2ncc[nH]2)[C@@H]1Br  2
C[C@@H]1CC[C@@H](CN)C[C@H](NCc2ncc[nH]2)[C@@H]1Br  2
C[C@@H]1CC[C@@H](CN)C[C@H](NCc2ncc[nH]2)[C@H]1Br   0

C5H10O3S (±1.7 kJ/mol)

isomer                      ΔH relative to the lowest isomer listed (kJ/mol)
CO[C@@H]1C[C@H]1S(C)(=O)=O  170
CS(=O)(=O)C[C@@H]1CCO1      140
O=S(=O)(CCO)C1CC1           129
CS(=O)(=O)C1(O)CCC1         97
CSCOC(=O)[C@@H](C)O         2
CCOC(=O)[C@@H](O)SC         0